**Bonds broken and formed, computed (gas phase, 298.15 K, bond dissociation enthalpies in kJ/mol, machine-learned potential, ±2 kJ/mol)**

COC1CCC(=O)C(C(=O)O)C1 + C (methane) → COC(=O)C1CC(OC)CCC1=O + [H][H] (hydrogen); broken O-H in COC1CCC(=O)C(C(=O)O)C1 466.6, C-H in C (methane) 438.0; formed O-C in COC(=O)C1CC(OC)CCC1=O 374.1, H-H in [H][H] (hydrogen) 435.4; ΔH 904.6 - 809.5 = 95.1 kJ/mol

CSC(C)(C)CC(N)=O + [H][H] (hydrogen) → NC=O (formamide) + CSC(C)(C)C; broken C-C in CSC(C)(C)CC(N)=O 362.0, H-H in [H][H] (hydrogen) 435.4; formed C-H in NC=O (formamide) 392.6, C-H in CSC(C)(C)C 420.3; ΔH 797.4 - 812.9 = -15.5 kJ/mol